**Computed conformers of C[C@H](/C=C\c1csc(N)c1)c1ccccn1 (isolated molecules, atoms numbered as in the SMILES, hydrogens last, from a machine-learned potential, ±0.4 kJ/mol)**

conformer,shape,relative energy (kJ/mol)
1,C1-C2-C3-C4 134°; C3-C4-C5-C6 -157°; S7-C8-N9-H24 -50°; C1-C2-C11-C12 58°,0.0
2,C1-C2-C3-C4 104°; C3-C4-C5-C6 -35°; S7-C8-N9-H24 -45°; C1-C2-C11-C12 -121°,1.1
3,C1-C2-C3-C4 106°; C3-C4-C5-C6 -38°; S7-C8-N9-H24 -170°; C1-C2-C11-C12 -120°,1.1
4,C1-C2-C3-C4 104°; C3-C4-C5-C6 -36°; S7-C8-N9-H24 169°; C1-C2-C11-C12 -120°,1.6
5,C1-C2-C3-C4 102°; C3-C4-C5-C6 -32°; S7-C8-N9-H24 41°; C1-C2-C11-C12 61°,8.5